Computed geometry and vibrations (gas phase, Å, at the energy minimum)

CC(=N)C#N, C3H4N2

9
CC(=N)C#N
H 0.1197 -1.9345 0.1931
C -0.1451 1.4677 0.1183
C 0.0751 0.1064 -0.3524
N -0.3168 2.5516 0.4875
H 0.4429 0.7132 -2.1105
H -1.0893 -0.9664 1.0725
N 0.3824 -0.1432 -1.5632
H 0.6106 -0.8175 1.4911
C -0.0796 -0.9772 0.6636

Frequencies (harmonic, cm-1): 162, 183, 267, 422, 561, 599, 749, 930, 1012, 1087, 1129, 1356, 1424, 1482, 1485, 1674, 2268, 3052, 3122, 3168, 3473
Zero-point energy: 1.835 eV
Entropy at 298.15 K (vibrations below 60 cm^-1 counted as 60): 305.1 J/(mol K)
Rotational constants (GHz): 9.879, 4.180, 2.991

O=[N+]([O-])[C@H]1N[C@@H]1[C@H]1CO1, C4H6N2O3

15
O=[N+]([O-])[C@H]1N[C@@H]1[C@H]1CO1
H 1.8826 -0.7487 -1.3203
H -1.7080 0.8158 1.2331
C -0.0655 -0.3501 -1.0583
O -0.9362 -1.1431 1.5242
O 1.1080 0.9549 -2.5694
O -1.0614 0.9242 -2.6859
C 0.7036 0.0622 0.1330
H 1.2622 0.9863 0.0406
C -1.1205 0.2194 1.9204
H -1.3144 0.3662 2.9738
H 0.9412 -0.4836 2.2370
N 0.0026 0.5826 -2.2010
C 0.1866 -0.2720 1.4881
H -1.0164 -0.8535 -1.0100
N 1.1356 -1.0606 -0.7053

Frequencies (harmonic, cm-1): 65, 94, 123, 186, 265, 324, 468, 497, 586, 714, 732, 800, 873, 898, 911, 930, 978, 1042, 1088, 1106, 1126, 1156, 1172, 1184, 1216, 1284, 1298, 1305, 1399, 1422, 1490, 1534, 1615, 3116, 3145, 3156, 3216, 3244, 3497
Zero-point energy: 3.053 eV
Entropy at 298.15 K (vibrations below 60 cm^-1 counted as 60): 374.1 J/(mol K)
Rotational constants (GHz): 3.671, 1.052, 0.930

O=[N+]([O-])[C@H]1N[C@@H]1[C@@H]1CO1, C4H6N2O3

15
O=[N+]([O-])[C@H]1N[C@@H]1[C@@H]1CO1
H 0.5571 1.4547 0.6356
C 1.2670 -0.6150 0.6209
O -2.9053 1.0919 -0.2455
C 0.6973 -1.9447 0.8210
H 2.3381 -0.5368 0.4691
H 1.3543 -2.8038 0.8095
N -1.7657 1.4291 -0.5106
H -0.3367 -2.1322 0.5649
C -0.7779 0.3407 -0.6641
N 0.4303 0.6413 -1.3846
H -1.2751 -0.6021 -0.8157
C 0.4870 0.5292 0.0764
O -1.3720 2.5779 -0.6526
H 0.4132 1.6231 -1.6470
O 0.8883 -1.0534 1.9229

Frequencies (harmonic, cm-1): 36, 84, 113, 196, 276, 331, 468, 477, 530, 720, 734, 821, 878, 887, 915, 934, 984, 1058, 1070, 1095, 1136, 1161, 1169, 1195, 1224, 1287, 1302, 1312, 1400, 1435, 1488, 1538, 1620, 3123, 3138, 3158, 3218, 3241, 3497
Zero-point energy: 3.053 eV
Entropy at 298.15 K (vibrations below 60 cm^-1 counted as 60): 376.5 J/(mol K)
Rotational constants (GHz): 3.615, 0.998, 0.903

CO/C(CC(N)=O)=N/C[S@](C)=O, C6H12N2O3S

24
CO/C(CC(N)=O)=N/C[S@](C)=O
C -2.3348 0.0266 2.2886
H -0.8810 2.1800 -1.3730
H 1.1973 3.2993 -2.3474
C 0.3780 -2.5278 0.5198
H -1.5909 0.7174 2.6776
C -0.3681 1.2923 -1.0002
C -1.0668 -0.4788 0.3756
O -1.7162 -0.9454 1.4461
H -0.1979 0.5943 -1.8256
H -3.0835 0.5881 1.7355
O 0.0753 -3.6881 0.7165
H 2.8453 2.7422 -1.9629
C 1.8062 2.4418 -2.0660
H 1.7210 1.6376 -2.7941
H -1.2566 -2.2432 -0.7889
H 2.0683 -2.4876 1.6207
C -0.4577 -1.6243 -0.3869
O 2.0610 0.5927 -0.2194
H 1.7537 -1.0082 0.7500
S 1.2808 1.8409 -0.4608
N 1.4531 -1.9203 1.0670
N -1.0640 0.7734 0.1344
H -2.7912 -0.5424 3.0903
H 0.1687 -1.2605 -1.1967

Frequencies (harmonic, cm-1): 43, 59, 72, 85, 106, 139, 188, 196, 207, 235, 238, 305, 323, 373, 408, 415, 456, 488, 540, 588, 632, 693, 704, 708, 744, 846, 906, 929, 943, 957, 985, 1069, 1089, 1125, 1142, 1184, 1211, 1224, 1237, 1276, 1309, 1338, 1341, 1396, 1454, 1459, 1474, 1482, 1483, 1493, 1507, 1654, 1706, 1774, 3014, 3045, 3061, 3088, 3091, 3141, 3150, 3153, 3160, 3177, 3496, 3694
Zero-point energy: 5.220 eV
Entropy at 298.15 K (vibrations below 60 cm^-1 counted as 60): 490.6 J/(mol K)
Rotational constants (GHz): 1.161, 0.552, 0.430